Calculated conformers (gas phase, atoms numbered as in the SMILES, hydrogens last, machine-learned potential, ±0.4 kJ/mol):

**N[C@]1(F)CCNC[C@H]1C[C@H]1CN[C@H]2CC[C@H]2C1**

conformer: shape | energy above the lowest (kJ/mol)
- 1: H18-N1-C2-F3 63°; C7-C8-C9-C10 -56°; C8-C9-C10-C11 -171° | 0.0
- 2: H18-N1-C2-F3 -57°; C7-C8-C9-C10 -55°; C8-C9-C10-C11 177° | 9.5
- 3: H18-N1-C2-F3 -107°; C7-C8-C9-C10 -56°; C8-C9-C10-C11 -170° | 16.9
- 4: H18-N1-C2-F3 -55°; C7-C8-C9-C10 -69°; C8-C9-C10-C11 78° | 18.1
- 5: H18-N1-C2-F3 56°; C7-C8-C9-C10 -64°; C8-C9-C10-C11 -178° | 20.3

**N[C@]1(F)N[C@H]1Oc1ccncc1CO**

- 1: H15-N1-C2-F3 62°; N4-C5-O6-C7 -77°; C5-O6-C7-C8 -3°; C11-C12-C13-O14 116°; C12-C13-O14-H24 63° | 0.0
- 2: H15-N1-C2-F3 60°; N4-C5-O6-C7 -79°; C5-O6-C7-C8 -72°; C11-C12-C13-O14 94°; C12-C13-O14-H24 64°; hydrogen bond O14-H···N4 2.01 Å | 0.2
- 3: H15-N1-C2-F3 -58°; N4-C5-O6-C7 -72°; C5-O6-C7-C8 -67°; C11-C12-C13-O14 -120°; C12-C13-O14-H24 -70° | 9.1
- 4: H15-N1-C2-F3 64°; N4-C5-O6-C7 154°; C5-O6-C7-C8 0°; C11-C12-C13-O14 0°; C12-C13-O14-H24 -177° | 9.9

**N[C@]1(F)N[C@@H]1Oc1ccncc1CO**

- 1: H15-N1-C2-F3 -72°; N4-C5-O6-C7 -124°; C5-O6-C7-C8 -41°; C11-C12-C13-O14 120°; C12-C13-O14-H24 77° | 0.0
- 2: H15-N1-C2-F3 -61°; N4-C5-O6-C7 -146°; C5-O6-C7-C8 -4°; C11-C12-C13-O14 -116°; C12-C13-O14-H24 -64° | 1.2
- 3: H15-N1-C2-F3 67°; N4-C5-O6-C7 71°; C5-O6-C7-C8 80°; C11-C12-C13-O14 130°; C12-C13-O14-H24 77° | 5.5
- 4: H15-N1-C2-F3 174°; N4-C5-O6-C7 -136°; C5-O6-C7-C8 -32°; C11-C12-C13-O14 104°; C12-C13-O14-H24 166°; hydrogen bond N1-H···O14 2.28 Å | 6.3
- 5: H15-N1-C2-F3 150°; N4-C5-O6-C7 -148°; C5-O6-C7-C8 1°; C11-C12-C13-O14 0°; C12-C13-O14-H24 -177° | 7.8